Calculated weakest bonds of unstable molecules (isolated molecules, 298.15 K, ±0.02 eV)

molecule	weakest bond	bond dissociation enthalpy (eV)
NC(=O)CC(=O)CC(=O)OO	O-O	2.018
CN(C)CN(C)[N+](=O)[O-]	N-N	2.042
COCCCOO	O-O	1.982
O=[N+]([O-])N1CCC(Cl)CC1	N-N	2.115
CCCC=CO[N+](=O)[O-]	N-O	0.591
COC(=O)CN(C)[N+](=O)[O-]	N-N	2.147